# Conformers (calculated, gas phase, atoms numbered as in the SMILES, hydrogens last, from a machine-learned potential, ±0.4 kJ/mol)

## O=S(=O)(N[C@@H]1COC[C@H]2OCCCC[C@@H]12)C1CCCCC1

conformer: shape | energy above the lowest (kJ/mol)
1: O1-S2-N4-C5 -43°; S2-N4-C5-C6 -104°; O1-S2-C16-C17 -58° | 0.0
2: O1-S2-N4-C5 -22°; S2-N4-C5-C6 -125°; O1-S2-C16-C17 -60° | 1.0
3: O1-S2-N4-C5 -39°; S2-N4-C5-C6 -111°; O1-S2-C16-C17 -60°; N4 on C5 equatorial; O10 on C9 axial; C14 on C15 equatorial; S2 on C16 equatorial | 6.3
4: O1-S2-N4-C5 -13°; S2-N4-C5-C6 -135°; O1-S2-C16-C17 52° | 10.1
5: O1-S2-N4-C5 11°; S2-N4-C5-C6 -88°; O1-S2-C16-C17 177°; N4 on C5 equatorial; O10 on C9 axial; C14 on C15 equatorial; S2 on C16 equatorial | 13.1

## O=S(=O)(N[C@@H]1COC[C@H]2OCCCC[C@H]12)C1CCCCC1

1: O1-S2-N4-C5 6°; S2-N4-C5-C6 -84°; O1-S2-C16-C17 -174°; N4 on C5 axial; O10 on C9 equatorial; C14 on C15 equatorial; S2 on C16 equatorial | 0.0
2: O1-S2-N4-C5 17°; S2-N4-C5-C6 -93°; O1-S2-C16-C17 58°; N4 on C5 axial; O10 on C9 equatorial; C14 on C15 equatorial; S2 on C16 equatorial | 5.3
3: O1-S2-N4-C5 -157°; S2-N4-C5-C6 -127°; O1-S2-C16-C17 178°; N4 on C5 axial; O10 on C9 equatorial; C14 on C15 equatorial; S2 on C16 equatorial | 9.5
4: O1-S2-N4-C5 -124°; S2-N4-C5-C6 -78°; O1-S2-C16-C17 -178°; N4 on C5 axial; O10 on C9 equatorial; C14 on C15 equatorial; S2 on C16 equatorial | 10.3

## O=S(=O)(N[C@@H]1COCN[C@@]1(O)/C=N/O)[C@@H]1CCSC1

1: O1-S2-N4-C5 8°; S2-N4-C5-C6 -79°; N9-C10-O11-H27 43°; N9-C10-C12-N13 28°; C12-N13-O14-H29 177°; N4 on C5 equatorial; O11 on C10 axial; C12 on C10 equatorial | 0.0
2: O1-S2-N4-C5 -9°; S2-N4-C5-C6 -143°; N9-C10-O11-H27 112°; N9-C10-C12-N13 -121°; C12-N13-O14-H29 175°; N4 on C5 equatorial; O11 on C10 axial; C12 on C10 equatorial; hydrogen bond O11-H···N13 2.00 Å | 3.3
3: O1-S2-N4-C5 -14°; S2-N4-C5-C6 -139°; N9-C10-O11-H27 112°; N9-C10-C12-N13 -122°; C12-N13-O14-H29 176°; N4 on C5 equatorial; O11 on C10 axial; C12 on C10 equatorial; hydrogen bond O11-H···N13 2.00 Å | 3.3
4: O1-S2-N4-C5 160°; S2-N4-C5-C6 -88°; N9-C10-O11-H27 42°; N9-C10-C12-N13 39°; C12-N13-O14-H29 179°; N4 on C5 equatorial; O11 on C10 axial; C12 on C10 equatorial | 5.5
5: O1-S2-N4-C5 -16°; S2-N4-C5-C6 -59°; N9-C10-O11-H27 -160°; N9-C10-C12-N13 127°; C12-N13-O14-H29 179°; N4 on C5 equatorial; O11 on C10 axial; C12 on C10 equatorial; hydrogen bond N4-H···N13 2.21 Å | 20.1

## O=S(=O)(N[C@@H]1COCN[C@]1(O)/C=N/O)[C@H]1CCSC1

1: O1-S2-N4-C5 165°; S2-N4-C5-C6 -124°; N9-C10-O11-H27 -51°; N9-C10-C12-N13 -132°; C12-N13-O14-H29 -180°; N4 on C5 equatorial; O11 on C10 equatorial; C12 on C10 axial; hydrogen bond N4-H···N13 2.19 Å | 0.0
2: O1-S2-N4-C5 140°; S2-N4-C5-C6 -83°; N9-C10-O11-H27 -125°; N9-C10-C12-N13 132°; C12-N13-O14-H29 -177°; N4 on C5 axial; O11 on C10 axial; C12 on C10 equatorial; hydrogen bond O11-H···N13 2.02 Å | 0.1
3: O1-S2-N4-C5 143°; S2-N4-C5-C6 -86°; N9-C10-O11-H27 -126°; N9-C10-C12-N13 131°; C12-N13-O14-H29 179°; N4 on C5 axial; O11 on C10 axial; C12 on C10 equatorial; hydrogen bond O11-H···N13 2.02 Å | 0.2
4: O1-S2-N4-C5 156°; S2-N4-C5-C6 -101°; N9-C10-O11-H27 -87°; N9-C10-C12-N13 120°; C12-N13-O14-H29 180°; N4 on C5 axial; O11 on C10 axial; C12 on C10 equatorial | 5.5
5: O1-S2-N4-C5 -48°; S2-N4-C5-C6 -123°; N9-C10-O11-H27 -96°; N9-C10-C12-N13 111°; C12-N13-O14-H29 -178°; N4 on C5 axial; O11 on C10 axial; C12 on C10 equatorial; hydrogen bond O11-H···N13 2.07 Å | 6.3

## O=S(=O)(N[C@@H]1COCN[C@@H]1Br)/C(=N/O)c1nnno1

1: O1-S2-N4-C5 -174°; S2-N4-C5-C6 -95°; O1-S2-C12-N13 136°; C12-N13-O14-H28 -180°; S2-C12-C15-N16 -45°; N4 on C5 equatorial; Br11 on C10 axial | 0.0
2: O1-S2-N4-C5 36°; S2-N4-C5-C6 -121°; O1-S2-C12-N13 -132°; C12-N13-O14-H28 177°; S2-C12-C15-N16 -132°; N4 on C5 equatorial; Br11 on C10 axial | 7.4
3: O1-S2-N4-C5 41°; S2-N4-C5-C6 -126°; O1-S2-C12-N13 -16°; C12-N13-O14-H28 -178°; S2-C12-C15-N16 -129°; N4 on C5 equatorial; Br11 on C10 axial | 8.7
4: O1-S2-N4-C5 -167°; S2-N4-C5-C6 -55°; O1-S2-C12-N13 120°; C12-N13-O14-H28 180°; S2-C12-C15-N16 -6°; N4 on C5 axial; Br11 on C10 equatorial; hydrogen bond N4-H···N16 2.29 Å | 9.8
5: O1-S2-N4-C5 -22°; S2-N4-C5-C6 -138°; O1-S2-C12-N13 108°; C12-N13-O14-H28 -180°; S2-C12-C15-N16 9°; N4 on C5 equatorial; Br11 on C10 axial | 13.2

## O=S(=O)(N[C@@H]1COCN[C@@H]1Br)/C(=N\O)c1nnno1

1: O1-S2-N4-C5 -145°; S2-N4-C5-C6 -140°; O1-S2-C12-N13 -175°; C12-N13-O14-H28 -178°; S2-C12-C15-N16 111°; N4 on C5 equatorial; Br11 on C10 axial | 0.0
2: O1-S2-N4-C5 158°; S2-N4-C5-C6 -104°; O1-S2-C12-N13 39°; C12-N13-O14-H28 179°; S2-C12-C15-N16 -42°; N4 on C5 axial; Br11 on C10 equatorial | 3.3
3: O1-S2-N4-C5 -30°; S2-N4-C5-C6 -77°; O1-S2-C12-N13 168°; C12-N13-O14-H28 -177°; S2-C12-C15-N16 103°; N4 on C5 axial; Br11 on C10 equatorial | 4.4
4: O1-S2-N4-C5 37°; S2-N4-C5-C6 -86°; O1-S2-C12-N13 -1°; C12-N13-O14-H28 179°; S2-C12-C15-N16 21°; N4 on C5 axial; Br11 on C10 equatorial | 5.9
5: O1-S2-N4-C5 35°; S2-N4-C5-C6 -86°; O1-S2-C12-N13 -172°; C12-N13-O14-H28 179°; S2-C12-C15-N16 8°; N4 on C5 axial; Br11 on C10 equatorial; hydrogen bond N4-H···O14 2.27 Å | 12.1